Reaction enthalpies from bond strengths (computed, gas phase, 298.15 K, bond dissociation enthalpies in kcal/mol, ±0.5 kcal/mol)

COC(=O)C(F)Cl + chloromethane, CCl -> methyl acetate, COC(C)=O + FC(Cl)Cl
Broken: C-C in COC(=O)C(F)Cl 86.7, C-Cl in chloromethane, CCl 83.6
Formed: C-C in methyl acetate, COC(C)=O 94.5, C-Cl in FC(Cl)Cl 80.5
ΔH = 170.3 - 175.0 = -4.7 kcal/mol

CC1CCCC(N)C1 + chloromethane, CCl -> CCC1CCCC(N)C1 + hydrogen chloride, Cl
Broken: C-H in CC1CCCC(N)C1 101.8, C-Cl in chloromethane, CCl 83.6
Formed: C-C in CCC1CCCC(N)C1 89.2, H-Cl in hydrogen chloride, Cl 103.0
ΔH = 185.4 - 192.2 = -6.8 kcal/mol

C1CCCCCC1 + methane, C -> CC1CCCCCC1 + hydrogen, [H][H]
Broken: C-H in C1CCCCCC1 95.9, C-H in methane, C 104.7
Formed: C-C in CC1CCCCCC1 85.7, H-H in hydrogen, [H][H] 104.1
ΔH = 200.6 - 189.8 = 10.8 kcal/mol

NCOC(=O)NCBr + hydrogen peroxide, OO -> NCOO + O=C(O)NCBr
Broken: O-C in NCOC(=O)NCBr 100.8, O-O in hydrogen peroxide, OO 50.1
Formed: O-O in NCOO 45.0, C-O in O=C(O)NCBr 110.7
ΔH = 150.9 - 155.7 = -4.8 kcal/mol

CSCC(C)C(N)=O + hydrogen bromide, Br -> CC(CBr)C(N)=O + methanethiol, CS
Broken: C-S in CSCC(C)C(N)=O 74.3, Br-H in hydrogen bromide, Br 87.2
Formed: C-Br in CC(CBr)C(N)=O 72.1, S-H in methanethiol, CS 86.1
ΔH = 161.5 - 158.2 = 3.3 kcal/mol